# Bonds broken and formed (computed, isolated molecules, 298.15 K, bond dissociation enthalpies in kcal/mol, from a machine-learned potential, ±0.6 kcal/mol)

CN(C)c1ccc(P(C)C)cc1 + F → CF + CNc1ccc(P(C)C)cc1
Broken: C-N in CN(C)c1ccc(P(C)C)cc1 69.8, F-H in F 136.3
Formed: C-F in CF 110.3, N-H in CNc1ccc(P(C)C)cc1 88.5
ΔH = 206.1 - 198.8 = 7.3 kcal/mol

CN(C)c1ccc([N+](=O)[O-])cc1 + [H][H] → O=[NH+][O-] + CN(C)c1ccccc1
Broken: N-C in CN(C)c1ccc([N+](=O)[O-])cc1 77.3, H-H in [H][H] 104.1
Formed: N-H in O=[NH+][O-] 70.4, C-H in CN(C)c1ccccc1 113.7
ΔH = 181.4 - 184.1 = -2.7 kcal/mol

COC(=O)c1ccc(-c2ccccc2)cc1 + Cl → O=C(OCCl)c1ccc(-c2ccccc2)cc1 + [H][H]
Broken: C-H in COC(=O)c1ccc(-c2ccccc2)cc1 99.1, Cl-H in Cl 103.0
Formed: C-Cl in O=C(OCCl)c1ccc(-c2ccccc2)cc1 80.8, H-H in [H][H] 104.1
ΔH = 202.1 - 184.9 = 17.2 kcal/mol

COC(=O)c1ccc(C(=O)O)cc1 + [H][H] → CO + O=Cc1ccc(C(=O)O)cc1
Broken: O-C in COC(=O)c1ccc(C(=O)O)cc1 101.1, H-H in [H][H] 104.1
Formed: O-H in CO 104.7, C-H in O=Cc1ccc(C(=O)O)cc1 91.2
ΔH = 205.2 - 195.9 = 9.3 kcal/mol